# Enthalpies of isomers of C5H4ClNO, calculated (isolated molecules, 298.15 K, ±1.5 kJ/mol)

isomer: enthalpy above the lowest of these (kJ/mol)
- Oc1cccc(Cl)n1: 0
- Oc1ccncc1Cl: 33
- Oc1cnccc1Cl: 42